# Bond lengths and angles of CCO[C@H]1CN[C@H]2COCC[C@H]2S[C@@H]1S (calculated, gas phase, atoms numbered as in the SMILES, hydrogens last)

{"bond": "C1-C2", "length_angstrom": 1.509}
{"bond": "C2-O3", "length_angstrom": 1.420}
{"bond": "O3-C4", "length_angstrom": 1.414}
{"bond": "C4-C5", "length_angstrom": 1.530}
{"bond": "C5-N6", "length_angstrom": 1.458}
{"bond": "N6-C7", "length_angstrom": 1.448}
{"bond": "C7-C8", "length_angstrom": 1.518}
{"bond": "C8-O9", "length_angstrom": 1.421}
{"bond": "O9-C10", "length_angstrom": 1.421}
{"bond": "C10-C11", "length_angstrom": 1.516}
{"bond": "C11-C12", "length_angstrom": 1.536}
{"bond": "C12-S13", "length_angstrom": 1.806}
{"bond": "S13-C14", "length_angstrom": 1.810}
{"bond": "C14-S15", "length_angstrom": 1.823}
{"bond": "C14-C4", "length_angstrom": 1.528}
{"bond": "C12-C7", "length_angstrom": 1.554}

{"angle": "C1-C2-O3", "value_degrees": 107.6}
{"angle": "C2-O3-C4", "value_degrees": 114.1}
{"angle": "O3-C4-C5", "value_degrees": 111.5}
{"angle": "O3-C4-C14", "value_degrees": 105.3}
{"angle": "C5-C4-C14", "value_degrees": 114.7}
{"angle": "C4-C5-N6", "value_degrees": 113.0}
{"angle": "C5-N6-C7", "value_degrees": 115.0}
{"angle": "N6-C7-C8", "value_degrees": 108.7}
{"angle": "N6-C7-C12", "value_degrees": 116.3}
{"angle": "C8-C7-C12", "value_degrees": 109.4}
{"angle": "C7-C8-O9", "value_degrees": 112.5}
{"angle": "C8-O9-C10", "value_degrees": 114.6}
{"angle": "O9-C10-C11", "value_degrees": 111.9}
{"angle": "C10-C11-C12", "value_degrees": 110.0}